Computed geometry (gas phase, Å, at the energy minimum)

CN(CS(=O)(=O)[C@@H]1CCC[C@@H]2CCOCC[C@@H]2C1)c1ccns1, C16H26N2O3S2:

49
CN(CS(=O)(=O)[C@@H]1CCC[C@@H]2CCOCC[C@@H]2C1)c1ccns1 C16H26N2O3S2
C -3.6860 1.2780 0.7596
N -2.8581 0.3510 1.5110
C -3.0691 -1.0523 1.3744
S -2.7309 -1.7764 -0.2604
O -3.1422 -3.1478 -0.1447
O -3.3626 -0.9176 -1.2263
C -0.9639 -1.7462 -0.5710
C -0.2323 -2.6831 0.3815
C 1.2742 -2.7409 0.1360
C 1.9978 -1.4397 0.4884
C 2.1456 -0.4228 -0.6469
C 2.6626 0.8941 -0.0618
C 3.3358 1.8142 -1.1069
O 3.3247 1.2752 -2.4144
C 2.0832 1.4233 -3.0780
C 0.8650 1.1293 -2.2184
C 0.8657 -0.2187 -1.4940
C -0.4330 -0.3174 -0.6781
C -1.7680 0.8478 2.1655
C -1.2819 2.1393 2.1413
C -0.1437 2.2483 2.9736
N 0.2625 1.1669 3.6053
S -0.7644 -0.0768 3.2278
H -4.5909 0.7662 0.4478
H -3.1796 1.6402 -0.1369
H -3.9452 2.1231 1.3965
H -4.1247 -1.3103 1.4922
H -2.4984 -1.6188 2.1083
H -0.9639 -2.1878 -1.5758
H -0.3892 -2.3547 1.4126
H -0.6697 -3.6765 0.2883
H 1.6699 -3.5464 0.7561
H 1.4781 -3.0252 -0.9003
H 1.4915 -0.9748 1.3404
H 3.0060 -1.6722 0.8369
H 2.9122 -0.8003 -1.3255
H 3.3885 0.6585 0.7184
H 1.8413 1.4140 0.4404
H 2.8752 2.8079 -1.1086
H 4.3885 1.9422 -0.8651
H 1.9965 2.4436 -3.4713
H 2.1242 0.7387 -3.9254
H 0.7343 1.9261 -1.4806
H -0.0099 1.1809 -2.8717
H 0.8407 -1.0035 -2.2575
H -1.1987 0.2830 -1.1721
H -0.2792 0.1128 0.3125
H -1.6978 2.9454 1.5600
H 0.4190 3.1607 3.1168

Rotational constants (GHz): 0.291, 0.189, 0.155

CN(CS(=O)(=O)[C@@H]1CCC[C@@H]2CCOCC[C@H]2C1)c1ccns1, C16H26N2O3S2:

49
CN(CS(=O)(=O)[C@@H]1CCC[C@@H]2CCOCC[C@H]2C1)c1ccns1 C16H26N2O3S2
C -0.5405 3.5373 2.2572
N 0.1997 3.2814 1.0328
C 1.5748 2.9088 1.1194
S 1.9643 1.3270 1.9326
O 3.3975 1.3363 2.0426
O 1.1530 1.2453 3.1159
C 1.4995 -0.0164 0.8445
C 2.2248 0.0841 -0.4997
C 2.5335 -1.2927 -1.0919
C 1.3466 -2.0961 -1.6171
C 0.1852 -2.2777 -0.6363
C -0.7524 -3.3764 -1.1353
C -1.7340 -3.8646 -0.0498
O -1.8373 -3.0007 1.0651
C -2.5984 -1.8358 0.8149
C -2.0731 -1.0224 -0.3600
C -0.5450 -0.9249 -0.4190
C -0.0267 -0.1809 0.8093
C -0.5035 3.0862 -0.1237
C -0.0640 2.8517 -1.4126
C -1.1661 2.7120 -2.2842
N -2.3754 2.8163 -1.7705
S -2.2315 3.0906 -0.1468
H 0.1566 3.8295 3.0366
H -1.0777 2.6518 2.6024
H -1.2464 4.3499 2.0837
H 2.0482 2.8961 0.1411
H 2.1266 3.6013 1.7590
H 1.9458 -0.8470 1.4023
H 3.1752 0.5957 -0.3399
H 1.6387 0.6806 -1.2007
H 3.2473 -1.1622 -1.9075
H 3.0498 -1.8776 -0.3252
H 1.7219 -3.0774 -1.9172
H 0.9580 -1.6246 -2.5258
H 0.5876 -2.6121 0.3257
H -1.2863 -3.0263 -2.0207
H -0.1533 -4.2294 -1.4592
H -2.7276 -4.0430 -0.4762
H -1.3771 -4.8052 0.3652
H -2.5499 -1.2616 1.7389
H -3.6475 -2.1031 0.6416
H -2.4440 -1.4411 -1.2958
H -2.4916 -0.0140 -0.2984
H -0.3328 -0.3034 -1.2952
H -0.5113 0.7956 0.8373
H -0.3285 -0.7041 1.7162
H 0.9654 2.8100 -1.7279
H -1.0783 2.5332 -3.3473

Rotational constants (GHz): 0.280, 0.196, 0.154

CC(=O)NC[C@@H](F)c1ccccc1, C10H12FNO:

25
CC(=O)NC[C@@H](F)c1ccccc1 C10H12FNO
C 1.4854 2.5019 -3.3983
C 1.4109 1.7555 -2.0912
O 1.7513 2.2554 -1.0320
N 0.9337 0.4826 -2.1623
C 0.6808 -0.2645 -0.9531
C -0.6209 0.1398 -0.2830
F -1.6572 -0.1698 -1.1631
C -0.8152 -0.5712 1.0239
C -1.6532 -1.6763 1.1327
C -1.7726 -2.3410 2.3497
C -1.0526 -1.9106 3.4574
C -0.2143 -0.8051 3.3498
C -0.0985 -0.1360 2.1383
H 1.4193 1.8459 -4.2633
H 2.4185 3.0567 -3.4286
H 0.6663 3.2184 -3.4340
H 0.5136 0.1722 -3.0185
H 0.6419 -1.3274 -1.1882
H 1.5014 -0.0867 -0.2616
H -0.6354 1.2208 -0.1417
H -2.2189 -2.0030 0.2726
H -2.4307 -3.1946 2.4311
H -1.1458 -2.4306 4.4001
H 0.3441 -0.4613 4.2089
H 0.5481 0.7288 2.0545

Rotational constants (GHz): 2.036, 0.383, 0.340

C#Cc1ccn([C@@](C)(c2ncn[nH]2)C(F)(F)CCO)n1, C12H13F2N5O:

33
C#Cc1ccn([C@@](C)(c2ncn[nH]2)C(F)(F)CCO)n1 C12H13F2N5O
C 0.9642 -2.6669 -4.9447
C 0.7056 -2.4778 -3.7823
C 0.3902 -2.2908 -2.4073
C -0.0722 -3.2496 -1.4839
C -0.1990 -2.5617 -0.3047
N 0.1834 -1.2793 -0.5426
C 0.0763 -0.1539 0.3915
C 0.4066 -0.6566 1.7971
C 1.0200 0.9679 0.0329
N 1.3576 1.9178 0.8953
C 2.1499 2.7364 0.1553
N 2.3193 2.3523 -1.0948
N 1.5814 1.2274 -1.1520
C -1.3862 0.3798 0.3094
F -2.2004 -0.6332 0.7322
F -1.6693 0.5615 -1.0098
C -1.7831 1.6547 1.0279
C -1.6792 1.6784 2.5518
O -0.4739 2.2103 3.0578
N 0.5304 -1.0962 -1.8324
H 1.1921 -2.8248 -5.9695
H -0.2745 -4.2888 -1.6643
H -0.5350 -2.8843 0.6616
H 0.4282 0.1656 2.5035
H 1.3883 -1.1245 1.7797
H -0.3332 -1.3783 2.1297
H 2.6098 3.6250 0.5485
H 1.4830 0.6527 -1.9784
H -1.2326 2.4900 0.5981
H -2.8286 1.7799 0.7427
H -2.4851 2.3052 2.9316
H -1.8488 0.6716 2.9468
H 0.2151 2.1902 2.3733

Rotational constants (GHz): 0.574, 0.277, 0.221